# Electron affinities of radicals (computed, isolated molecules, 298.15 K, ±0.5 kcal/mol)

radical: anion, electron affinity (kcal/mol)
- CCCOC(=O)[C](N)Cc1ccccc1: CCCOC(=O)[C-](N)Cc1ccccc1, 27.2
- CCCOC(=O)C([NH])Cc1ccccc1: CCCOC(=O)C([NH-])Cc1ccccc1, 31.7
- COC(=O)[CH]NC(=O)NCF: COC(=O)[CH-]NC(=O)NCF, 43.5
- [CH2]C(=O)OCCCCCBr: [CH2-]C(=O)OCCCCCBr, 47.2
- [CH2]C(=O)Oc1cccc(C(=O)OCCl)c1: [CH2-]C(=O)Oc1cccc(C(=O)OCCl)c1, 56.1
- COC(=O)CNC(=O)[N]CF: COC(=O)CNC(=O)[N-]CF, 66.5
- COC(=O)C[N]C(=O)NCF: COC(=O)C[N-]C(=O)NCF, 68.9